**Enthalpies of isomers (computed, gas phase, 298.15 K)**

**C7H9NS (±0.4 kcal/mol)**

isomer	enthalpy above the lowest of these (kcal/mol)
CSc1cccc(C)n1	0.0
C=C[C@H](C)S/C=C\C#N	34.3
C=C[C@H](SC#N)C1CC1	47.0

**C6H8N2O6 (±0.6 kcal/mol)**

isomer	enthalpy above the lowest of these (kcal/mol)
CC(=O)NCC(=O)OC(=O)C[N+](=O)[O-]	0.0
C/C(=N\O)[C@H]1O[C@@H](C=O)[C@H]([N+](=O)[O-])O1	71.7

**C14H20N3P (±0.3 kcal/mol)**

isomer	enthalpy above the lowest of these (kcal/mol)
C[C@H](CP(C)C)[C@@H]1CCCc2ncnc(C#N)c21	0.0
C[C@H](CP(C)C)[C@H]1CCCc2ncnc(C#N)c21	0.7

**C9H7NOS (±0.2 kcal/mol)**

isomer	enthalpy above the lowest of these (kcal/mol)
N#C/C=C/C(=O)Cc1cccs1	0.0
N#C/C=C\C(=O)Cc1cccs1	1.7

**C5H4FNS (±0.4 kcal/mol)**

isomer	enthalpy above the lowest of these (kcal/mol)
Fc1ncccc1S	0.0
Fc1cnccc1S	5.6

**C6H13Cl (±0.3 kcal/mol)**

isomer	enthalpy above the lowest of these (kcal/mol)
CCCC(C)(C)Cl	0.0
CC(C)C[C@H](C)Cl	1.4
CCC(C)(C)CCl	2.5
CCCC[C@H](C)Cl	2.9
CC(C)[C@H](C)CCl	4.2
CC[C@H](C)CCCl	5.3